Calculated bond lengths and angles (isolated molecules, atoms numbered as in the SMILES, hydrogens last)

**Fc1cccc(F)c1/C=C(/OCc1ccnnc1)c1cnsc1**

| bond | length (Å) |
| --- | --- |
| F1-C2 | 1.343 |
| C2:C3 | 1.381 |
| C3:C4 | 1.390 |
| C4:C5 | 1.389 |
| C5:C6 | 1.382 |
| C6-F7 | 1.340 |
| C6:C8 | 1.395 |
| C8-C9 | 1.469 |
| C9=C10 | 1.345 |
| C10-O11 | 1.363 |
| O11-C12 | 1.411 |
| C12-C13 | 1.499 |
| C13:C14 | 1.376 |
| C14:C15 | 1.395 |
| C15:N16 | 1.329 |
| N16:N17 | 1.335 |
| N17:C18 | 1.327 |
| C10-C19 | 1.466 |
| C19:C20 | 1.423 |
| C20:N21 | 1.317 |
| N21:S22 | 1.645 |
| S22:C23 | 1.692 |
| C8:C2 | 1.394 |
| C18:C13 | 1.398 |
| C23:C19 | 1.374 |

| angle | value (degrees) |
| --- | --- |
| F1-C2-C3 | 118.6 |
| F1-C2-C8 | 117.4 |
| C3-C2-C8 | 124.0 |
| C2-C3-C4 | 118.3 |
| C3-C4-C5 | 120.5 |
| C4-C5-C6 | 118.8 |
| C5-C6-F7 | 118.1 |
| C5-C6-C8 | 123.4 |
| F7-C6-C8 | 118.5 |
| C6-C8-C9 | 124.3 |
| C6-C8-C2 | 115.0 |
| C9-C8-C2 | 120.6 |
| C8-C9-C10 | 124.6 |
| C9-C10-O11 | 123.9 |

**OCC/C(=C/NO)c1cnon1**

| bond | length (Å) |
| --- | --- |
| O1-C2 | 1.413 |
| C2-C3 | 1.526 |
| C3-C4 | 1.506 |
| C4=C5 | 1.353 |
| C5-N6 | 1.376 |
| N6-O7 | 1.417 |
| C4-C8 | 1.453 |
| C8:C9 | 1.429 |
| C9:N10 | 1.298 |
| N10:O11 | 1.364 |
| O11:N12 | 1.370 |
| N12:C8 | 1.314 |

| angle | value (degrees) |
| --- | --- |
| O1-C2-C3 | 111.9 |
| C2-C3-C4 | 112.4 |
| C3-C4-C5 | 120.2 |
| C3-C4-C8 | 117.8 |
| C5-C4-C8 | 121.9 |
| C4-C5-N6 | 126.3 |
| C5-N6-O7 | 111.7 |
| C4-C8-C9 | 128.6 |
| C4-C8-N12 | 124.3 |
| C9-C8-N12 | 107.1 |
| C8-C9-N10 | 109.6 |
| C9-N10-O11 | 105.9 |
| N10-O11-N12 | 110.9 |
| O11-N12-C8 | 106.5 |

**OCC/C(=C\NO)c1cnon1**

| bond | length (Å) |
| --- | --- |
| O1-C2 | 1.429 |
| C2-C3 | 1.516 |
| C3-C4 | 1.504 |
| C4=C5 | 1.345 |
| C5-N6 | 1.392 |
| N6-O7 | 1.422 |
| C4-C8 | 1.453 |
| C8:C9 | 1.429 |
| C9:N10 | 1.298 |
| N10:O11 | 1.367 |
| O11:N12 | 1.374 |
| N12:C8 | 1.310 |

| angle | value (degrees) |
| --- | --- |
| O1-C2-C3 | 107.5 |
| C2-C3-C4 | 113.3 |
| C3-C4-C5 | 122.4 |
| C3-C4-C8 | 118.1 |
| C5-C4-C8 | 119.5 |
| C4-C5-N6 | 123.3 |
| C5-N6-O7 | 110.3 |
| C4-C8-C9 | 130.5 |
| C4-C8-N12 | 122.0 |
| C9-C8-N12 | 107.5 |
| C8-C9-N10 | 109.5 |
| C9-N10-O11 | 105.8 |
| N10-O11-N12 | 110.9 |
| O11-N12-C8 | 106.3 |